Computed enthalpies of isomers (gas phase, 298.15 K):

C13H14 (±0.2 kcal/mol)

isomer,relative enthalpy (kcal/mol)
C#C[C@@H]1CC[C@H](c2ccccc2)C1,0.0
C#C[C@@H]1CC[C@@H](c2ccccc2)C1,0.3

C13H14ClF3N2O5 (±0.3 kcal/mol)

isomer,relative enthalpy (kcal/mol)
CO[C@@H]1C[C@@](Cl)([C@@H](C)C(=O)Oc2ccc(OC(F)(F)F)nn2)CO1,0.0
CO[C@@H]1C[C@@](Cl)([C@H](C)C(=O)Oc2ccc(OC(F)(F)F)nn2)CO1,1.3
CO[C@@H]1C[C@](Cl)([C@@H](C)C(=O)Oc2ccc(OC(F)(F)F)nn2)CO1,1.7
CO[C@@H]1C[C@](Cl)([C@H](C)C(=O)Oc2ccc(OC(F)(F)F)nn2)CO1,2.3

C6H7F3N2O (±0.5 kcal/mol)

isomer,relative enthalpy (kcal/mol)
NCc1ccc(OC(F)(F)F)[nH]1,0.0
CCc1cc(OC(F)(F)F)n[nH]1,3.2
CN(C)c1nc(C(F)(F)F)co1,5.7
NCc1cc(N)oc1C(F)(F)F,7.1
N#C[C@@H]1CN(C(F)(F)F)CCO1,10.1
CN(C)c1coc(C(F)(F)F)n1,14.9
COCc1cc(C(F)(F)F)n[nH]1,15.8
COCc1cc(C(F)(F)F)[nH]n1,17.5
C#C[C@@H](N)C(=O)NCC(F)(F)F,22.6
C#CCNC(=O)[C@@H](N)C(F)(F)F,24.3
CN(C)c1cc(C(F)(F)F)no1,33.8
CN(C)c1cc(C(F)(F)F)on1,35.7

C11H17N3O2S (±0.3 kcal/mol)

isomer,relative enthalpy (kcal/mol)
CN[C@@H]1CCCC[C@@H]1S(=O)(=O)c1cnccn1,0.0
CN[C@@H]1CCCC[C@H]1S(=O)(=O)c1cnccn1,0.4

C11H13NO3 (±0.2 kcal/mol)

isomer,relative enthalpy (kcal/mol)
C=C[C@@H](C[C@H](C=C)[N+](=O)[O-])c1ccco1,0.0
C=C[C@H](C[C@H](C=C)[N+](=O)[O-])c1ccco1,0.2

C10H7F2N (±0.2 kcal/mol)

isomer,relative enthalpy (kcal/mol)
N#Cc1cccc(/C=C/C(F)F)c1,0.0
N#Cc1cccc(/C=C\C(F)F)c1,2.0

C4H9NO4 (±0.4 kcal/mol)

isomer,relative enthalpy (kcal/mol)
COC(O)(O)CC(N)=O,0.0
O=C(O)N(CO)CCO,4.0
NCOC(=O)[C@@H](O)CO,15.7
NCOCOCC(=O)O,24.4
COCOC(=O)[C@@H](N)O,25.3
CO[C@@H](CO)C[N+](=O)[O-],94.1

C6H8ClNO3 (±0.5 kcal/mol)

isomer,relative enthalpy (kcal/mol)
CC(=O)NC(=O)CCC(=O)Cl,0.0
CC(=O)N[C@@H]1C[C@H](Cl)C(=O)O1,7.4
OCC[C@@H](O)c1nc(Cl)co1,42.8
OCC[C@@H](O)c1conc1Cl,67.5
O/N=C\[C@@H]1CCO[C@@H]2O[C@@]21Cl,90.6